Computed reaction thermochemistry (isolated molecules, 298.15 K, ±0.03 eV)

reaction	type	heat of reaction (eV)
[SiH3]c1ccn[nH]1 + nitric acid (O[N+](=O)[O-]) = O=[N+]([O-])c1cn[nH]c1[SiH3] + water (O)	nitration of the aromatic ring with nitric acid	-1.323
c1cc(-c2cc[nH]n2)ccn1 + nitric acid (O[N+](=O)[O-]) = O=[N+]([O-])c1cc(-c2ccncc2)n[nH]1 + water (O)	nitration of the aromatic ring with nitric acid	-1.104
c1cc(C2CC2)n[nH]1 + chlorine (ClCl) = Clc1cc(C2CC2)n[nH]1 + hydrogen chloride (Cl)	chlorination of the aromatic ring	-1.147